Distorted molecules, calculated positions (Å) and forces (eV/Å, ±0.009). Atoms in the order of the SMILES, hydrogens last

O=CC(=O)C=O:

Energy above the relaxed shape: 3.432 eV

atom x y z Fx Fy Fz
O1 0.803 0.845 1.718 0.368 1.531 0.788
C2 1.155 0.059 0.902 -10.357 5.661 -3.179
C3 0.104 -0.104 -0.387 12.264 -2.467 -6.031
O4 0.736 -0.482 -1.616 -2.797 1.542 6.280
C5 -1.191 0.180 -0.620 -0.864 1.528 -1.986
O6 -1.847 -0.092 0.313 -4.625 -0.535 2.634
H7 1.741 -0.609 1.116 7.139 -7.272 1.155
H8 -1.354 0.499 -1.667 -1.128 0.014 0.338

Bond to hydrogen, length, relaxed length, force on H away from its neighbour:
C2–H7 0.914 1.102 10.162
C5–H8 1.107 1.102 -0.150

C#C/C(CC(N)=O)=N\C:

Energy above the relaxed shape: 4.409 eV

atom x y z Fx Fy Fz
C1 2.888 -1.048 0.215 -7.148 2.990 0.236
C2 1.730 -0.556 0.307 7.312 -2.083 -1.792
C3 0.465 -0.086 0.004 1.810 -0.388 -1.969
C4 0.047 0.178 -1.386 -6.972 -3.405 4.138
C5 -1.545 0.447 -1.829 8.373 -2.515 -3.070
N6 -2.334 0.794 -0.968 9.714 -1.905 11.964
O7 -1.694 0.245 -2.996 -1.032 0.135 -2.103
N8 -0.283 -0.093 0.956 -5.120 2.267 6.294
C9 0.180 -0.188 2.496 -0.418 1.516 -2.914
H10 3.809 -1.387 0.322 3.446 -1.375 0.401
H11 0.534 0.835 -1.828 4.538 6.238 -3.631
H12 0.127 -0.649 -1.950 0.881 -3.213 -1.740
H13 -3.102 1.014 -1.169 -14.498 3.906 -3.470
H14 -2.009 0.677 0.080 -0.736 0.393 -2.650
H15 -0.614 -0.846 2.804 0.460 -0.403 0.937
H16 0.099 0.853 3.026 -0.004 -1.903 -1.383
H17 1.227 -0.524 2.453 -0.606 -0.253 0.754

Bond to hydrogen, length, relaxed length, force on H away from its neighbour:
C1–H10 0.987 1.061 3.730
C4–H11 0.930 1.094 8.512
C4–H12 1.004 1.090 3.693
N6–H13 0.824 1.004 15.406
N6–H14 1.103 1.010 -2.775
C9–H15 1.076 1.089 0.175
C9–H16 1.171 1.088 -2.317
C9–H17 1.100 1.090 -0.529